**Bond lengths and angles, calculated (isolated molecules, atoms numbered as in the SMILES, hydrogens last)**

Cc1ncc(N(C)C)cn1

bond,length (Å)
C1-C2,1.496
C2:N3,1.335
N3:C4,1.330
C4:C5,1.401
C5-N6,1.388
N6-C7,1.450
N6-C8,1.450
C5:C9,1.401
C9:N10,1.330
N10:C2,1.336
C1-H11,1.091
C1-H12,1.086
C1-H13,1.086
C4-H14,1.081
C7-H15,1.086
C7-H16,1.088
C7-H17,1.097
C8-H18,1.088
C8-H19,1.086
C8-H20,1.097
C9-H21,1.081

angle,value (degrees)
C1-C2-N3,117.7
C1-C2-N10,117.7
N3-C2-N10,124.6
C2-N3-C4,117.5
N3-C4-C5,123.0
C4-C5-N6,122.8
C4-C5-C9,114.3
N6-C5-C9,122.8
C5-N6-C7,116.7
C5-N6-C8,116.7
C7-N6-C8,115.2
C5-C9-N10,123.0
C9-N10-C2,117.5

Cc1ncc(S(C)(=O)=O)cn1

bond,length (Å)
C1-C2,1.493
C2:N3,1.341
N3:C4,1.330
C4:C5,1.388
C5-S6,1.759
S6-C7,1.766
S6=O8,1.431
S6=O9,1.431
C5:C10,1.389
C10:N11,1.330
N11:C2,1.341
C1-H12,1.085
C1-H13,1.086
C1-H14,1.091
C4-H15,1.083
C7-H16,1.088
C7-H17,1.086
C7-H18,1.086
C10-H19,1.082

angle,value (degrees)
C1-C2-N3,117.0
C1-C2-N11,117.0
N3-C2-N11,125.9
C2-N3-C4,116.7
N3-C4-C5,121.6
C4-C5-S6,121.3
C4-C5-C10,117.4
S6-C5-C10,121.3
C5-S6-C7,103.5
C5-S6-O8,107.5
C5-S6-O9,107.5
C7-S6-O8,107.9
C7-S6-O9,107.9
O8-S6-O9,121.2